Reaction enthalpies from bond strengths (computed, gas phase, 298.15 K, bond dissociation enthalpies in kJ/mol, from a machine-learned potential, ±2 kJ/mol)

CC(S)CC(C)(C)C + C -> CS + CCCC(C)(C)C; broken S-C in CC(S)CC(C)(C)C 299.1, C-H in C 438.0; formed S-C in CS 311.1, C-H in CCCC(C)(C)C 410.7; ΔH 737.1 - 721.8 = 15.3 kJ/mol